Enthalpies of isomers (calculated, gas phase, 298.15 K)

**C11H9F2NO5 (±3 kJ/mol)**

isomer                                              ΔH relative to the lowest isomer listed (kJ/mol)
COC(=O)/C(=N\O)c1c(C(=O)O)cccc1C(F)F                0.0
C#C[C@@H]1OC[C@@](F)([C@H](O)OC(=O)c2cnoc2)[C@H]1F  270.9

**C15H18N4O4S (±1.4 kJ/mol)**

isomer                                          ΔH relative to the lowest isomer listed (kJ/mol)
CCOc1c(CNO)cc2[nH]nnc2c1C#C[C@@H]1OCOC[C@H]1S   0.0
CCOc1c(CNO)cc2[nH]nnc2c1C#C[C@@H]1OCOC[C@@H]1S  15.2

**C7H13BrN2O2 (±0.9 kJ/mol)**

isomer                          ΔH relative to the lowest isomer listed (kJ/mol)
CC(=O)N[C@@H]1CC[C@@H](Br)NCO1  0.0
CC(=O)N[C@@H]1CC[C@H](Br)NCO1   10.4

**C7H12OS (±0.8 kJ/mol)**

isomer            ΔH relative to the lowest isomer listed (kJ/mol)
COC/C(=C/S)C1CC1  0.0
COC/C(=C\S)C1CC1  3.0